Heats of reaction (computed, isolated molecules, 298.15 K, from a machine-learned potential, ±3 kJ/mol)

{"reaction": "NC(=O)COP(=O)(O)O + ClCl (chlorine) -> NC(=O)C(Cl)OP(=O)(O)O + Cl (hydrogen chloride)", "type": "chlorination of a saturated carbon", "heat_of_reaction_kj_per_mol": -113.2}
{"reaction": "NC(=O)COP(=O)(O)O + O (water) -> NC(=O)CO + O=P(O)(O)O (phosphoric acid)", "type": "hydrolysis of the phosphate", "heat_of_reaction_kj_per_mol": 16.1}